Reaction enthalpies from bond strengths (calculated, gas phase, 298.15 K, bond dissociation enthalpies in kJ/mol, machine-learned potential, ±2 kJ/mol):

CCc1cscc1CC + Br → CCc1cscc1CCBr + [H][H]: ΔH 54.3 kJ/mol
  broken: C-H in CCc1cscc1CC 423.4, Br-H in Br 364.7
  formed: C-Br in CCc1cscc1CCBr 298.4, H-H in [H][H] 435.4

C=C(C=CS(C)=O)CO + CCl → CC=CS(C)=O + C=C(Cl)CO: ΔH 8.1 kJ/mol
  broken: C-C in C=C(C=CS(C)=O)CO 480.6, C-Cl in CCl 349.7
  formed: C-C in CC=CS(C)=O 425.5, C-Cl in C=C(Cl)CO 396.7

CNc1ccc(N)nn1 + CCl → CN(C)c1ccc(N)nn1 + Cl: ΔH -4.2 kJ/mol
  broken: N-H in CNc1ccc(N)nn1 372.0, C-Cl in CCl 349.7
  formed: N-C in CN(C)c1ccc(N)nn1 294.8, H-Cl in Cl 431.1

c1nc2c(o1)SC2 + Cl → ClC1Sc2ocnc21 + [H][H]: ΔH 76.4 kJ/mol
  broken: C-H in c1nc2c(o1)SC2 401.2, Cl-H in Cl 431.1
  formed: C-Cl in ClC1Sc2ocnc21 320.5, H-H in [H][H] 435.4